Conformers (computed, isolated molecules, atoms numbered as in the SMILES, hydrogens last, ±0.4 kJ/mol)

O=C(Cl)[C@H]1COCC[C@H]1CC[C@@H]1OC[C@H]2CCCCC[C@H]2O1:

conformer: shape | ΔE (kJ/mol)
- 1: O1-C2-C4-C5 -105°; C8-C9-C10-C11 179°; C9-C10-C11-C12 178°; C10-C11-C12-O13 -57°; C2 on C4 axial; C10 on C9 equatorial; C11 on C12 axial; C16 on C15 axial; C20 on C21 equatorial | 0.00
- 2: O1-C2-C4-C5 -106°; C8-C9-C10-C11 -65°; C9-C10-C11-C12 -170°; C10-C11-C12-O13 -53°; C2 on C4 axial; C10 on C9 equatorial; C11 on C12 axial; C16 on C15 axial; C20 on C21 equatorial | 0.96
- 3: O1-C2-C4-C5 -111°; C8-C9-C10-C11 -95°; C9-C10-C11-C12 61°; C10-C11-C12-O13 177°; C2 on C4 axial; C10 on C9 equatorial; C11 on C12 axial; C16 on C15 axial; C20 on C21 equatorial | 6.08
- 4: O1-C2-C4-C5 -106°; C8-C9-C10-C11 -67°; C9-C10-C11-C12 -176°; C10-C11-C12-O13 62° | 6.08
- 5: O1-C2-C4-C5 -106°; C8-C9-C10-C11 -66°; C9-C10-C11-C12 -171°; C10-C11-C12-O13 -61° | 6.65

O=C(Cl)[C@H]1COCC[C@H]1CC[C@@H]1OC[C@H]2CCCCC[C@@H]2O1:

- 1: O1-C2-C4-C5 -109°; C8-C9-C10-C11 178°; C9-C10-C11-C12 60°; C10-C11-C12-O13 45°; C2 on C4 axial; C10 on C9 equatorial; C11 on C12 equatorial; C16 on C15 equatorial; C20 on C21 equatorial | 0.00
- 2: O1-C2-C4-C5 -108°; C8-C9-C10-C11 176°; C9-C10-C11-C12 61°; C10-C11-C12-O13 48°; C2 on C4 axial; C10 on C9 equatorial; C11 on C12 equatorial; C16 on C15 equatorial; C20 on C21 equatorial | 2.68
- 3: O1-C2-C4-C5 -105°; C8-C9-C10-C11 178°; C9-C10-C11-C12 58°; C10-C11-C12-O13 176°; C2 on C4 axial; C10 on C9 equatorial; C11 on C12 equatorial; C16 on C15 equatorial; C20 on C21 equatorial | 6.01
- 4: O1-C2-C4-C5 -106°; C8-C9-C10-C11 -179°; C9-C10-C11-C12 174°; C10-C11-C12-O13 -177°; C2 on C4 axial; C10 on C9 equatorial; C11 on C12 equatorial; C16 on C15 equatorial; C20 on C21 equatorial | 9.66
- 5: O1-C2-C4-C5 -104°; C8-C9-C10-C11 -67°; C9-C10-C11-C12 -173°; C10-C11-C12-O13 -62°; C2 on C4 axial; C10 on C9 equatorial; C11 on C12 equatorial; C16 on C15 equatorial; C20 on C21 equatorial | 14.06

O=C(Cl)[C@H]1COCC[C@@H]1CC[C@H]1OC[C@@H]2CCCCC[C@H]2O1:

- 1: O1-C2-C4-C5 -120°; C8-C9-C10-C11 178°; C9-C10-C11-C12 -52°; C10-C11-C12-O13 -174°; C2 on C4 axial; C10 on C9 axial; C11 on C12 equatorial; C16 on C15 equatorial; C20 on C21 equatorial | 0.00
- 2: O1-C2-C4-C5 -118°; C8-C9-C10-C11 175°; C9-C10-C11-C12 -171°; C10-C11-C12-O13 64°; C2 on C4 axial; C10 on C9 axial; C11 on C12 equatorial; C16 on C15 equatorial; C20 on C21 equatorial | 1.73
- 3: O1-C2-C4-C5 -103°; C8-C9-C10-C11 107°; C9-C10-C11-C12 -69°; C10-C11-C12-O13 -53°; C2 on C4 equatorial; C10 on C9 equatorial; C11 on C12 equatorial; C16 on C15 equatorial; C20 on C21 equatorial | 3.28
- 4: O1-C2-C4-C5 -4°; C8-C9-C10-C11 167°; C9-C10-C11-C12 -179°; C10-C11-C12-O13 176°; C2 on C4 axial; C10 on C9 axial; C11 on C12 equatorial; C16 on C15 equatorial; C20 on C21 equatorial | 5.27
- 5: O1-C2-C4-C5 -112°; C8-C9-C10-C11 -69°; C9-C10-C11-C12 177°; C10-C11-C12-O13 173°; C2 on C4 axial; C10 on C9 axial; C11 on C12 equatorial; C16 on C15 equatorial; C20 on C21 equatorial | 13.69

COc1cnc(NC[C@]23CCCC[C@H]2CCC3)nc1:

- 1: C1-O2-C3-C4 -179°; N5-C6-N7-C8 -12°; C6-N7-C8-C9 -98°; N7-C8-C9-C10 180°; C8 on C9 axial; C17 on C9 equatorial; C15 on C14 axial | 0.00
- 2: C1-O2-C3-C4 -180°; N5-C6-N7-C8 176°; C6-N7-C8-C9 -96°; N7-C8-C9-C10 -60°; C8 on C9 axial; C17 on C9 equatorial; C15 on C14 axial | 0.07
- 3: C1-O2-C3-C4 -179°; N5-C6-N7-C8 -13°; C6-N7-C8-C9 -91°; N7-C8-C9-C10 -58°; C8 on C9 axial; C17 on C9 equatorial; C15 on C14 axial | 0.90
- 4: C1-O2-C3-C4 -179°; N5-C6-N7-C8 -167°; C6-N7-C8-C9 -175°; N7-C8-C9-C10 -63°; C8 on C9 axial; C17 on C9 equatorial; C15 on C14 axial | 2.54
- 5: C1-O2-C3-C4 0°; N5-C6-N7-C8 -165°; C6-N7-C8-C9 -169°; N7-C8-C9-C10 175°; C8 on C9 axial; C17 on C9 equatorial; C15 on C14 axial | 5.51